Computed positions (Å), relaxed molecules. Atoms in the order of the SMILES, hydrogens last

20
C4H12N2OSi
C -2.433 -0.072 0.361
N -1.114 0.535 0.370
C -0.576 0.668 1.712
C -0.245 0.097 -0.621
C 1.126 0.693 -0.698
Si 2.479 -0.418 -0.009
N -0.696 -0.763 -1.467
O 0.260 -0.992 -2.492
H -3.052 0.454 1.084
H -2.869 0.015 -0.629
H -2.399 -1.135 0.623
H -0.428 -0.305 2.196
H 0.374 1.193 1.702
H -1.276 1.247 2.311
H 1.146 1.660 -0.199
H 1.361 0.852 -1.751
H 3.785 0.234 -0.232
H 2.463 -1.736 -0.662
H 2.293 -0.602 1.445
H -0.202 -1.623 -3.045

Bonds of each atom but hydrogen, with their lengths:
C1: N2 1.452, H9 1.087, H10 1.085, H11 1.095
N2: C1 1.452, C3 1.452, C4 1.389
C3: N2 1.452, H12 1.097, H13 1.085, H14 1.088
C4: N2 1.389, C5 1.497, N7 1.288
C5: C4 1.497, Si6 1.881, H15 1.088, H16 1.091
Si6: C5 1.881, H17 1.477, H18 1.471, H19 1.477
N7: C4 1.288, O8 1.420
O8: N7 1.420, H20 0.958

Double bond: C4=N7

SMILES: CN(C)/C(C[SiH3])=N/O


28
C10H13NO3S
C -0.576 -2.956 1.542
O 0.475 -2.251 0.886
C 0.124 -1.080 0.313
C 1.339 -0.413 -0.284
C 1.877 0.684 0.586
C 2.091 1.990 0.245
C 2.619 2.767 1.313
C 2.789 2.034 2.450
S 2.318 0.402 2.227
N -1.078 -0.682 0.351
C -1.432 0.590 -0.247
C -2.489 0.367 -1.315
C -1.923 -0.314 -2.528
O -0.762 -0.316 -2.854
O -2.877 -0.920 -3.260
H -0.113 -3.848 1.951
H -1.359 -3.218 0.834
H -1.010 -2.346 2.331
H 1.080 -0.002 -1.258
H 2.092 -1.185 -0.436
H 1.879 2.376 -0.742
H 2.856 3.817 1.240
H 3.166 2.361 3.404
H -1.858 1.218 0.536
H -0.587 1.131 -0.677
H -3.313 -0.228 -0.926
H -2.904 1.320 -1.652
H -2.430 -1.298 -4.028

Bonds of each atom but hydrogen, with their lengths:
C1: O2 1.425, H16 1.085, H17 1.088, H18 1.088
O2: C1 1.425, C3 1.350
C3: O2 1.350, C4 1.509, N10 1.267
C4: C3 1.509, C5 1.500, H19 1.088, H20 1.089
C5: C4 1.500, C6 1.367, S9 1.722
C6: C5 1.367, C7 1.422, H21 1.081
C7: C6 1.422, C8 1.363, H22 1.079
C8: C7 1.363, S9 1.713, H23 1.077
S9: C5 1.722, C8 1.713
N10: C3 1.267, C11 1.449
C11: N10 1.449, C12 1.519, H24 1.090, H25 1.092
C12: C11 1.519, C13 1.502, H26 1.088, H27 1.093
C13: C12 1.502, O14 1.206, O15 1.347
O14: C13 1.206
O15: C13 1.347, H28 0.966

Double bonds: C3=N10, C13=O14
Aromatic bonds: C5:C6, C5:S9, C6:C7, C7:C8, C8:S9

SMILES: CO/C(Cc1cccs1)=N/CCC(=O)O


24
C9H14O
O 1.164 -2.514 0.858
C 0.820 -1.211 0.394
C -0.208 -1.393 -0.678
C -1.314 -0.663 -0.845
C -1.780 0.454 -0.006
C -3.265 0.708 0.091
C -2.402 1.649 -0.691
C 2.038 -0.488 -0.118
C 2.938 0.185 0.884
C 2.077 1.005 -0.040
H 1.967 -2.426 1.378
H 0.403 -0.624 1.221
H 0.013 -2.187 -1.382
H -1.951 -0.894 -1.693
H -1.207 0.670 0.883
H -3.654 1.042 1.040
H -3.911 0.041 -0.459
H -2.201 2.625 -0.275
H -2.464 1.616 -1.768
H 2.512 -0.952 -0.973
H 2.646 0.140 1.924
H 4.002 0.172 0.710
H 1.218 1.503 0.385
H 2.561 1.542 -0.840

Bonds of each atom but hydrogen, with their lengths:
O1: C2 1.425, H11 0.961
C2: O1 1.425, C3 1.496, C8 1.506, H12 1.097
C3: C2 1.496, C4 1.336, H13 1.084
C4: C3 1.336, C5 1.473, H14 1.085
C5: C4 1.473, C6 1.510, C7 1.511, H15 1.079
C6: C5 1.510, C7 1.497, H16 1.079, H17 1.079
C7: C5 1.511, C6 1.497, H18 1.080, H19 1.079
C8: C2 1.506, C9 1.506, C10 1.496, H20 1.082
C9: C8 1.506, C10 1.506, H21 1.081, H22 1.078
C10: C8 1.496, C9 1.506, H23 1.080, H24 1.078

Double bond: C3=C4

SMILES: O[C@H](/C=C\C1CC1)C1CC1